## Calculated reaction thermochemistry (isolated molecules, 298.15 K, machine-learned potential, ±0.8 kcal/mol)

| reaction | type | ΔH (kcal/mol) | Gibbs energy of reaction (kcal/mol) |
| --- | --- | --- | --- |
| CN(C)c1cccc(CCCN)c1 + ClCl -> CN(C)c1cccc(CCC(N)Cl)c1 + Cl | chlorination of a saturated carbon | -36.5 | -35.7 |
| CN(C)c1cccc(CCCN)c1 + O[N+](=O)[O-] -> CN(C)c1cccc(CCCN)c1[N+](=O)[O-] + O | nitration of the aromatic ring with nitric acid | -25.3 | -23.3 |